## Computed geometry and vibrations (isolated molecules, Å, at the energy minimum)

### C=CO[C@H](/C=C\NC(C)=O)SC, C8H13NO2S

25
C8H13NO2S
H 1.627 -1.220 -1.015
H -1.891 -0.161 -2.551
H 0.640 1.147 2.656
H 2.280 -1.041 0.637
O -1.044 -0.949 -0.202
H -1.362 -2.284 1.335
H -0.616 3.814 -0.677
H 1.118 4.064 -0.885
C -0.078 -0.707 1.966
H -1.891 -2.731 -0.846
C 1.986 -1.748 -0.135
S 0.727 -2.875 0.483
C -0.559 -1.664 0.928
H -2.646 -1.804 -2.982
H 0.337 2.612 -1.556
C 0.351 3.313 -0.724
H -0.241 0.897 -0.152
O 1.115 3.196 1.543
H 0.057 -1.143 2.944
C -2.100 -1.187 -2.288
C 0.605 2.631 0.596
C -1.707 -1.703 -1.129
H 2.840 -2.362 -0.410
C 0.263 0.579 1.818
N 0.189 1.324 0.650

Frequencies (harmonic, cm-1): 23, 35, 45, 64, 78, 80, 117, 139, 160, 169, 221, 253, 256, 392, 410, 435, 500, 530, 581, 628, 669, 691, 703, 736, 746, 787, 854, 922, 958, 970, 983, 988, 991, 1012, 1019, 1059, 1080, 1169, 1203, 1257, 1277, 1303, 1341, 1352, 1360, 1400, 1417, 1440, 1472, 1477, 1491, 1496, 1527, 1698, 1727, 1767, 3030, 3048, 3053, 3128, 3140, 3152, 3166, 3171, 3189, 3202, 3224, 3275, 3629
Zero-point energy: 5.509 eV
Entropy at 298.15 K (vibrations below 60 cm^-1 counted as 60): 515.5 J/(mol K)
Rotational constants (GHz): 1.084, 0.498, 0.406

### C=CO[C@H](/C=C/O)CC(=O)O, C7H10O4

21
C7H10O4
H -1.511 -0.039 -3.425
C -1.145 0.008 -2.412
H 0.735 -0.764 -2.978
C 0.083 1.458 0.291
H -0.931 -0.425 0.172
C 0.101 -0.403 -2.180
H -0.266 3.889 0.542
C -1.040 2.155 0.457
C 0.088 -0.032 0.179
H 1.914 -0.420 1.253
H 0.480 -0.322 2.270
O -0.273 -2.769 0.915
H -2.012 1.684 0.501
H 1.574 -3.746 1.803
O 1.778 -2.802 1.815
C 0.701 -2.178 1.298
O 0.770 -0.461 -1.002
C 0.860 -0.682 1.312
H 1.044 1.960 0.242
O -1.143 3.501 0.599
H -1.805 0.390 -1.651

Frequencies (harmonic, cm-1): 34, 55, 68, 77, 125, 167, 207, 220, 263, 319, 361, 429, 462, 512, 537, 573, 625, 659, 692, 705, 827, 829, 853, 906, 973, 990, 997, 1034, 1105, 1114, 1151, 1174, 1216, 1230, 1265, 1296, 1339, 1350, 1354, 1371, 1417, 1439, 1449, 1464, 1682, 1727, 1822, 3057, 3068, 3127, 3148, 3186, 3198, 3206, 3283, 3766, 3823
Zero-point energy: 4.546 eV
Entropy at 298.15 K (vibrations below 60 cm^-1 counted as 60): 455.7 J/(mol K)
Rotational constants (GHz): 1.526, 0.641, 0.508